Reaction enthalpies from bond strengths (calculated, gas phase, 298.15 K, bond dissociation enthalpies in kJ/mol, ±2 kJ/mol)

CCCCC(C)C + hydrogen peroxide, OO -> water, O + CCC(O)CC(C)C: ΔH -273.7 kJ/mol
  broken: H-C in CCCCC(C)C 412.4, O-O in hydrogen peroxide, OO 209.5
  formed: H-O in water, O 496.4, C-O in CCC(O)CC(C)C 399.2

OCc1csc(CO)n1 + hydrogen peroxide, OO -> OCc1csc(C(O)O)n1 + water, O: ΔH -298.1 kJ/mol
  broken: C-H in OCc1csc(CO)n1 331.1, O-O in hydrogen peroxide, OO 209.5
  formed: C-O in OCc1csc(C(O)O)n1 342.3, H-O in water, O 496.4